# Tautomeric equilibria, computed (gas phase, 298.15 K, ±0.5 kcal/mol)

tautomer A: tautomer B; ΔH (A to B) (kcal/mol); ΔG (A to B) (kcal/mol)
CC(=O)OC(N)C(=O)OCF: CC(=O)OC(=N)C(O)OCF; 13.6; 13.3
CC(=O)OC(N)C(=O)OCF: C=C(O)OC(=N)C(O)OCF; 37.3; 37.3
CC(=O)OC(N)C(=O)OCF: C=C(O)OC(N)C(=O)OCF; 25.7; 25.8
CC(=O)OC(N)C(=O)OCF: C=C(O)OC(N)=C(O)OCF; 50.6; 49.8